## Geometry and vibrations, calculated (gas phase, Å, at the energy minimum)

### COc1nc(-c2ccccc2)co1, C10H9NO2

Frequencies (harmonic, cm-1): 20, 92, 107, 118, 165, 230, 249, 335, 356, 407, 437, 502, 541, 626, 653, 675, 702, 728, 751, 756, 786, 857, 934, 954, 990, 995, 1006, 1018, 1049, 1075, 1099, 1102, 1143, 1173, 1192, 1199, 1226, 1262, 1318, 1338, 1365, 1421, 1477, 1488, 1496, 1511, 1530, 1616, 1640, 1658, 1675, 3063, 3145, 3177, 3186, 3186, 3196, 3207, 3215, 3308
Zero-point energy: 452.9 kJ/mol
Entropy at 298.15 K (vibrations below 60 cm^-1 counted as 60): 428.8 J/(mol K)
Rotational constants (GHz): 2.246, 0.429, 0.361

22
C10H9NO2
N -1.339 -0.436 0.418
H -3.762 -1.326 -0.343
C -1.847 -1.113 1.390
H 1.090 -1.398 2.438
C 2.364 0.224 0.129
H -3.954 0.170 0.591
O -3.108 -1.418 1.623
H 3.526 2.031 -2.491
C -4.012 -0.915 0.632
C 0.034 -0.440 0.703
C 3.267 0.867 -0.704
H 2.722 -0.286 1.013
C 0.236 -1.133 1.847
H -4.995 -1.239 0.949
H 1.109 2.049 -3.029
O -0.988 -1.578 2.305
C 2.821 1.528 -1.845
H -0.500 0.896 -1.539
C 1.464 1.538 -2.145
H 4.321 0.853 -0.463
C 0.556 0.893 -1.313
C 0.997 0.232 -0.167

### COc1nc(C(C)=O)co1, C6H7NO3

Frequencies (harmonic, cm-1): 58, 121, 125, 132, 138, 183, 252, 347, 361, 476, 530, 546, 634, 660, 751, 753, 798, 944, 996, 1002, 1046, 1073, 1138, 1146, 1192, 1226, 1271, 1346, 1402, 1410, 1468, 1476, 1478, 1497, 1510, 1615, 1670, 1751, 3052, 3064, 3123, 3147, 3172, 3188, 3316
Zero-point energy: 338.4 kJ/mol
Entropy at 298.15 K (vibrations below 60 cm^-1 counted as 60): 406.5 J/(mol K)
Rotational constants (GHz): 2.987, 0.855, 0.670

17
C6H7NO3
O 0.553 -0.754 -2.078
C -1.843 -0.277 1.930
O 2.085 0.744 -1.440
C -1.868 -1.023 0.627
H 2.736 1.078 0.501
H 3.447 2.080 -0.798
C -0.585 -1.295 -1.539
C 2.538 1.634 -0.412
H -1.115 -2.022 -2.124
H -2.697 -0.572 2.530
H -1.857 0.796 1.742
H 1.785 2.393 -0.217
O -2.733 -1.826 0.338
C 0.979 0.101 -1.131
N 0.259 0.173 -0.064
H -0.913 -0.488 2.457
C -0.772 -0.741 -0.321

### COc1nc(C(C)C)co1, C7H11NO2

Frequencies (harmonic, cm-1): 51, 120, 127, 148, 176, 236, 245, 271, 301, 344, 439, 457, 528, 616, 678, 736, 751, 759, 898, 935, 976, 984, 1010, 1075, 1107, 1132, 1151, 1184, 1192, 1227, 1249, 1272, 1346, 1385, 1401, 1420, 1430, 1482, 1496, 1497, 1499, 1509, 1512, 1521, 1642, 1666, 3027, 3033, 3036, 3062, 3106, 3110, 3119, 3132, 3144, 3183, 3309
Zero-point energy: 463.2 kJ/mol
Entropy at 298.15 K (vibrations below 60 cm^-1 counted as 60): 413.2 J/(mol K)
Rotational constants (GHz): 2.952, 0.806, 0.665

21
C7H11NO2
H 1.277 1.324 -2.606
C -1.702 -1.001 0.144
C 1.920 1.037 -1.774
H -0.019 -1.017 -2.497
H 2.547 -0.318 0.536
C -2.948 -0.996 2.080
C -0.373 -0.790 -1.512
H 2.858 1.400 0.811
H 2.350 0.059 -1.994
H -3.122 0.076 2.033
H -2.077 -1.191 2.701
N -0.872 -0.105 0.558
H 0.730 1.991 -0.270
H 1.515 0.597 1.639
O -1.495 -1.482 -1.087
C 1.153 1.000 -0.460
H 2.738 1.754 -1.715
C 2.074 0.650 0.707
O -2.744 -1.522 0.765
C 0.009 0.045 -0.524
H -3.819 -1.512 2.465

### COc1nc(C(N)=O)co1, C5H6N2O3

Frequencies (harmonic, cm-1): 66, 124, 136, 141, 183, 234, 255, 350, 387, 485, 538, 580, 637, 663, 738, 753, 770, 813, 980, 1005, 1074, 1098, 1142, 1189, 1192, 1227, 1289, 1404, 1420, 1479, 1497, 1511, 1604, 1652, 1674, 1764, 3063, 3145, 3188, 3320, 3605, 3750
Zero-point energy: 311.8 kJ/mol
Entropy at 298.15 K (vibrations below 60 cm^-1 counted as 60): 399.1 J/(mol K)
Rotational constants (GHz): 3.117, 0.856, 0.675

16
C5H6N2O3
O -1.703 0.167 1.763
O -0.489 -1.637 1.245
H -1.104 2.147 1.617
N 1.689 0.538 -2.073
C -1.994 1.539 1.475
C 0.724 -0.844 -0.407
H -2.770 1.822 2.175
C -0.773 -0.351 0.989
H 2.322 0.728 -2.826
C 1.690 -0.695 -1.515
O 2.407 -1.611 -1.874
H 1.077 1.248 -1.717
N -0.106 0.197 0.030
H -2.342 1.639 0.450
H 0.884 -2.942 0.339
C 0.488 -1.946 0.329

### COc1nc(C)co1, C5H7NO2

Frequencies (harmonic, cm-1): 113, 156, 162, 202, 220, 346, 361, 527, 621, 630, 720, 757, 758, 971, 1020, 1030, 1070, 1075, 1135, 1192, 1228, 1243, 1316, 1421, 1432, 1481, 1485, 1496, 1502, 1511, 1650, 1674, 3049, 3063, 3118, 3138, 3144, 3183, 3304
Zero-point energy: 314.0 kJ/mol
Entropy at 298.15 K (vibrations below 60 cm^-1 counted as 60): 358.7 J/(mol K)
Rotational constants (GHz): 4.858, 1.523, 1.176

15
C5H7NO2
H -0.047 -0.726 -2.774
C 0.902 0.117 -0.519
C 0.501 0.213 -2.783
H -2.236 0.568 1.802
H -2.080 -1.179 1.679
H 1.454 -0.006 2.563
H 1.087 0.311 -3.689
O 1.450 0.240 -1.712
C 0.962 -0.002 1.610
O 1.773 0.144 0.496
H -1.346 -0.324 3.043
H -0.199 1.038 -2.683
C -0.314 -0.103 1.194
N -0.342 -0.023 -0.206
C -1.563 -0.269 1.979

### COc1nc(C=O)co1, C5H5NO3

Frequencies (harmonic, cm-1): 96, 126, 151, 167, 225, 257, 353, 471, 520, 623, 747, 749, 771, 792, 986, 1015, 1021, 1072, 1146, 1191, 1226, 1252, 1297, 1401, 1431, 1478, 1497, 1510, 1613, 1674, 1754, 2979, 3066, 3149, 3190, 3313
Zero-point energy: 265.0 kJ/mol
Entropy at 298.15 K (vibrations below 60 cm^-1 counted as 60): 372.4 J/(mol K)
Rotational constants (GHz): 4.897, 0.982, 0.822

14
C5H5NO3
H -2.126 2.128 0.190
O -0.108 -1.414 1.500
H 1.922 -1.644 1.140
H 1.039 -3.033 1.837
O -0.523 2.903 -2.298
C -0.308 -0.384 0.709
C 1.007 -2.229 1.112
C -0.347 1.138 -0.742
N 0.338 -0.015 -0.343
O -1.351 0.391 1.065
H 0.920 1.496 -2.466
H 0.854 -2.615 0.108
C 0.050 1.903 -1.927
C -1.366 1.376 0.114